A distorted molecule, calculated positions (bohr) and forces (hartree/bohr, ±0.00018). Atoms in the order of the SMILES, hydrogens last

C=C(/C=C/C(C)(C)C)c1ccco1

Energy above the relaxed shape: 0.0146 hartree

{"atoms": ["C", "C", "C", "C", "C", "C", "C", "C", "C", "C", "C", "C", "O", "H", "H", "H", "H", "H", "H", "H", "H", "H", "H", "H", "H", "H", "H", "H", "H"],
 "positions": [[-5.707, 1.962, -1.087], [-3.486, 0.742, -1.293], [-1.707, 0.809, 0.875], [0.77, 0.368, 0.762], [2.607, 0.619, 2.915], [4.551, 2.535, 2.247], [3.85, -1.974, 3.16], [1.349, 1.306, 5.443], [-2.968, -0.684, -3.491], [-1.398, -2.757, -3.902], [-1.783, -3.462, -6.575], [-3.466, -1.816, -7.487], [-4.106, -0.043, -5.697], [-7.046, 2.019, -2.635], [-6.203, 3.061, 0.559], [-2.563, 1.459, 2.613], [1.586, -0.119, -1.099], [5.992, 2.661, 3.768], [3.759, 4.371, 2.037], [5.477, 2.11, 0.458], [4.84, -2.536, 1.417], [2.629, -3.412, 3.681], [5.338, -1.864, 4.7], [0.342, 3.16, 5.299], [-0.094, -0.137, 5.969], [2.747, 1.433, 6.83], [-0.225, -3.688, -2.548], [-0.92, -4.949, -7.614], [-4.285, -1.542, -9.333]],
 "forces": [[-0.0056, 0.0076, -0.0046], [-0.0095, 0.014, 0.0321], [-0.0083, 0.0024, -0.0103], [0.0014, 0.0043, -0.0116], [-0.0196, -0.0205, 0.0028], [0.0282, 0.0046, 0.006], [0.0548, 0.0244, 0.0099], [-0.0396, 0.0014, -0.0314], [0.0398, -0.0381, -0.0291], [-0.0215, 0.0115, -0.0274], [0.0075, 0.0035, 0.0363], [-0.0055, 0.0215, 0.0], [-0.0132, -0.0069, -0.0072], [0.0019, -0.0029, 0.001], [0.0029, -0.0012, 0.0025], [0.0, -0.0015, 0.0016], [-0.0023, 0.0016, 0.0132], [-0.0052, -0.0019, -0.0103], [-0.0097, 0.0165, -0.0005], [0.0027, -0.0032, 0.0011], [-0.0042, 0.0034, 0.0046], [-0.0294, -0.0263, 0.0085], [-0.0136, -0.002, -0.0167], [0.0094, -0.0136, 0.0018], [0.0121, 0.0096, -0.0015], [0.0207, 0.0015, 0.0252], [0.0014, -0.0022, 0.0033], [0.004, -0.0081, -0.0023], [0.0006, 0.0006, 0.0031]]}